## Effects of one substituent (computed, isolated molecules, 298.15 K, ±0.6 kcal/mol)

### Bond dissociation enthalpy

{"substituent": "methyl", "molecule": "CCc1cccc(P(C)C)c1", "product": "CCc1cc[c]c(P(C)C)c1 + [H]", "bond_dissociation_enthalpy_kcal_per_mol": 111.6}
{"substituent": "cyclobutyl", "molecule": "CP(C)c1cccc(CC2CCC2)c1", "product": "CP(C)c1[c]ccc(CC2CCC2)c1 + [H]", "bond_dissociation_enthalpy_kcal_per_mol": 111.7}
{"substituent": "vinyl", "molecule": "C=CCc1cccc(P(C)C)c1", "product": "C=CCc1cc[c]c(P(C)C)c1 + [H]", "bond_dissociation_enthalpy_kcal_per_mol": 111.7}
{"substituent": "2-furyl", "molecule": "CP(C)c1cccc(Cc2ccco2)c1", "product": "CP(C)c1[c]ccc(Cc2ccco2)c1 + [H]", "bond_dissociation_enthalpy_kcal_per_mol": 111.8}
{"substituent": "methylsulfinyl", "molecule": "CP(C)c1cccc(CS(C)=O)c1", "product": "CP(C)c1[c]ccc(CS(C)=O)c1 + [H]", "bond_dissociation_enthalpy_kcal_per_mol": 112.0}
{"substituent": "carbamoyl", "molecule": "CP(C)c1cccc(CC(N)=O)c1", "product": "CP(C)c1[c]ccc(CC(N)=O)c1 + [H]", "bond_dissociation_enthalpy_kcal_per_mol": 111.8}
{"substituent": "2-oxopropyl", "molecule": "CC(=O)CCc1cccc(P(C)C)c1", "product": "CC(=O)CCc1cc[c]c(P(C)C)c1 + [H]", "bond_dissociation_enthalpy_kcal_per_mol": 111.7}
{"substituent": "H", "molecule": "Cc1cccc(P(C)C)c1", "product": "Cc1cc[c]c(P(C)C)c1 + [H]", "bond_dissociation_enthalpy_kcal_per_mol": 111.7}

### Deprotonation enthalpy

{"substituent": "methoxycarbonyl", "molecule": "COC(=O)C(NC(=O)c1ccccc1)C(C)C", "product": "COC(=O)[C-](NC(=O)c1ccccc1)C(C)C", "deprotonation_enthalpy_kcal_per_mol": 360.3}
{"substituent": "acetyl", "molecule": "CC(=O)C(NC(=O)c1ccccc1)C(C)C", "product": "CC(=O)[C-](NC(=O)c1ccccc1)C(C)C", "deprotonation_enthalpy_kcal_per_mol": 354.2}
{"substituent": "nitro", "molecule": "CC(C)C(NC(=O)c1ccccc1)[N+](=O)[O-]", "product": "CC(C)[C-](NC(=O)c1ccccc1)[N+](=O)[O-]", "deprotonation_enthalpy_kcal_per_mol": 344.9}
{"substituent": "cyano", "molecule": "CC(C)C(C#N)NC(=O)c1ccccc1", "product": "CC(C)[C-](C#N)NC(=O)c1ccccc1", "deprotonation_enthalpy_kcal_per_mol": 360.9}
{"substituent": "methylsulfonyl", "molecule": "CC(C)C(NC(=O)c1ccccc1)S(C)(=O)=O", "product": "CC(C)[C-](NC(=O)c1ccccc1)S(C)(=O)=O", "deprotonation_enthalpy_kcal_per_mol": 362.7}
{"substituent": "carboxy", "molecule": "CC(C)C(NC(=O)c1ccccc1)C(=O)O", "product": "CC(C)[C-](NC(=O)c1ccccc1)C(=O)O", "deprotonation_enthalpy_kcal_per_mol": 359.5}
{"substituent": "formyl", "molecule": "CC(C)C(C=O)NC(=O)c1ccccc1", "product": "CC(C)[C-](C=O)NC(=O)c1ccccc1", "deprotonation_enthalpy_kcal_per_mol": 349.8}
{"substituent": "carbamoyl", "molecule": "CC(C)C(NC(=O)c1ccccc1)C(N)=O", "product": "CC(C)[C-](NC(=O)c1ccccc1)C(N)=O", "deprotonation_enthalpy_kcal_per_mol": 363.2}

### Proton affinity

{"substituent": "benzyl", "molecule": "O=C(O)c1ccc(Cc2ccccc2)nn1", "product": "O=C(O)c1ccc(Cc2ccccc2)n[nH+]1", "proton_affinity_kcal_per_mol": 219.6}
{"substituent": "carboxy", "molecule": "O=C(O)c1ccc(C(=O)O)nn1", "product": "O=C(O)c1ccc(C(=O)O)[nH+]n1", "proton_affinity_kcal_per_mol": 208.3}
{"substituent": "hydroxy", "molecule": "O=C(O)c1ccc(O)nn1", "product": "O=C(O)c1ccc(O)n[nH+]1", "proton_affinity_kcal_per_mol": 213.5}
{"substituent": "phenyl", "molecule": "O=C(O)c1ccc(-c2ccccc2)nn1", "product": "O=C(O)c1ccc(-c2ccccc2)n[nH+]1", "proton_affinity_kcal_per_mol": 219.7}
{"substituent": "acetyl", "molecule": "CC(=O)c1ccc(C(=O)O)nn1", "product": "CC(=O)c1ccc(C(=O)O)[nH+]n1", "proton_affinity_kcal_per_mol": 211.4}
{"substituent": "cyclopropyl", "molecule": "O=C(O)c1ccc(C2CC2)nn1", "product": "O=C(O)c1ccc(C2CC2)n[nH+]1", "proton_affinity_kcal_per_mol": 218.8}
{"substituent": "fluoro", "molecule": "O=C(O)c1ccc(F)nn1", "product": "O=C(O)c1ccc(F)n[nH+]1", "proton_affinity_kcal_per_mol": 207.6}
{"substituent": "carbamoyl", "molecule": "NC(=O)c1ccc(C(=O)O)nn1", "product": "NC(=O)c1ccc(C(=O)O)[nH+]n1", "proton_affinity_kcal_per_mol": 210.6}
{"substituent": "dimethylamino", "molecule": "CN(C)c1ccc(C(=O)O)nn1", "product": "CN(C)c1ccc(C(=O)O)[nH+]n1", "proton_affinity_kcal_per_mol": 225.4}
{"substituent": "methylthio", "molecule": "CSc1ccc(C(=O)O)nn1", "product": "CSc1ccc(C(=O)O)[nH+]n1", "proton_affinity_kcal_per_mol": 218.2}
{"substituent": "ethynyl", "molecule": "C#Cc1ccc(C(=O)O)nn1", "product": "C#Cc1ccc(C(=O)O)[nH+]n1", "proton_affinity_kcal_per_mol": 213.8}
{"substituent": "formyl", "molecule": "O=Cc1ccc(C(=O)O)nn1", "product": "O=Cc1ccc(C(=O)O)[nH+]n1", "proton_affinity_kcal_per_mol": 208.5}